## Tautomers, computed (isolated molecules, 298.15 K, ±0.02 eV)

| tautomer A | tautomer B | ΔH (A to B) (eV) | ΔG (A to B) (eV) | B at equilibrium (%) |
| --- | --- | --- | --- | --- |
| Sc1cc(Cc2ccccc2)no1 | S=C1CC(Cc2ccccc2)=NO1 | 0.237 | 0.279 | <1 |
| Sc1cc(Cc2ccccc2)no1 | S=c1cc(Cc2ccccc2)[nH]o1 | 0.385 | 0.439 | <1 |